Electron affinities of radicals (computed, isolated molecules, 298.15 K, machine-learned potential, ±3 kJ/mol):

{"radical": "CN(C)c1cc([S])cc(-c2ccccc2)c1", "anion": "CN(C)c1cc([S-])cc(-c2ccccc2)c1", "electron_affinity_kj_per_mol": 231.4}